Calculated electron affinities of radicals (isolated molecules, 298.15 K, ±0.5 kcal/mol)

| radical | anion | electron affinity (kcal/mol) |
| --- | --- | --- |
| C[CH]C(=O)Nc1ccccc1 | C[CH-]C(=O)Nc1ccccc1 | 39.0 |
| CCC(=O)[N]c1ccccc1 | CCC(=O)[N-]c1ccccc1 | 61.2 |
| N#Cc1cncc(C[O])c1 | N#Cc1cncc(C[O-])c1 | 64.6 |
| FC(F)(F)c1ccc([S])s1 | FC(F)(F)c1ccc([S-])s1 | 65.1 |
| O=Cc1ccc2nc([S])[nH]c2c1 | O=Cc1ccc2nc([S-])[nH]c2c1 | 76.0 |
| O=Cc1ccc2c(c1)[N]C(S)=N2 | O=Cc1ccc2nc(S)[n-]c2c1 | 83.6 |